Computed bonds broken and formed (isolated molecules, 298.15 K, bond dissociation enthalpies in kJ/mol, ±2 kJ/mol)

COC(O)(Cc1ccc(C#N)cc1)OC + C -> CC#N + COC(O)(Cc1ccccc1)OC: ΔH 17.1 kJ/mol
  broken: C-C in COC(O)(Cc1ccc(C#N)cc1)OC 562.7, C-H in C 438.0
  formed: C-C in CC#N 511.7, C-H in COC(O)(Cc1ccccc1)OC 471.9

NC(=O)PCc1cccs1 + CCl -> CC(N)=O + ClPCc1cccs1: ΔH -77.2 kJ/mol
  broken: C-P in NC(=O)PCc1cccs1 286.3, C-Cl in CCl 349.7
  formed: C-C in CC(N)=O 366.9, P-Cl in ClPCc1cccs1 346.3

CP(C)CC=CC(C)(C)C + OO -> CP(C)CC=CO + CC(C)(C)O: ΔH -242.6 kJ/mol
  broken: C-C in CP(C)CC=CC(C)(C)C 411.5, O-O in OO 209.5
  formed: C-O in CP(C)CC=CO 461.5, C-O in CC(C)(C)O 402.1